# Proton affinities of O=CC1CCCC1Cl, computed (gas phase, 298.15 K, from a machine-learned potential, ±1.9 kJ/mol)

{"ion_formed": "[OH+]=CC1CCCC1Cl", "atom": "O", "proton_affinity_kj_per_mol": 812}